Distorted molecules: computed positions (Å) and forces (kcal/mol/Å, ±0.2); atoms in the order of the SMILES, hydrogens last

**N#CC/C=C/[SiH3]**

Energy above the relaxed shape: 38.1 kcal/mol

N1: at (-1.627, 1.527, 2.429); force (-3.4, -2.3, 14.7)
C2: at (-0.603, 1.441, 1.900); force (-51.3, 10.5, -7.6)
C3: at (0.452, 1.396, 0.993); force (131.5, -36.4, 107.5)
C4: at (0.646, 0.310, 0.084); force (-29.0, -12.2, -46.1)
C5: at (-0.417, -0.406, -0.293); force (-0.6, -20.7, -8.2)
Si6: at (-0.350, -1.615, -1.698); force (0.0, -3.9, 4.2)
H7: at (0.970, 2.291, 0.835); force (2.2, 36.3, -18.7)
H8: at (1.435, 1.024, 1.945); force (-48.7, 21.2, -46.7)
H9: at (1.593, 0.202, -0.434); force (0.2, 4.1, 5.1)
H10: at (-1.344, -0.264, 0.255); force (-0.9, 3.2, -3.0)
H11: at (-0.691, -2.972, -1.229); force (0.0, -0.9, -1.4)
H12: at (-1.310, -1.237, -2.753); force (0.1, 0.7, 0.3)
H13: at (1.019, -1.612, -2.251); force (0.1, 0.3, 0.0)

**O=[N+]([O-])[C@H]1O[C@H]1c1ccc(Cl)cc1**

Energy above the relaxed shape: 8.2 kcal/mol

O1: at (-0.678, -2.645, 0.573); force (-18.7, 8.1, -0.7)
N2: at (-1.618, -1.933, 0.859); force (-77.3, -8.5, -39.0)
O3: at (-2.848, -1.966, 0.316); force (104.2, 3.3, 46.3)
C4: at (-1.444, -0.888, 1.900); force (-8.7, -2.1, -5.0)
O5: at (-0.191, -0.782, 2.478); force (-0.1, -2.1, -1.1)
C6: at (-0.601, 0.274, 1.592); force (0.0, 1.9, -0.1)
C7: at (0.138, 0.446, 0.317); force (0.1, -0.5, 0.3)
C8: at (-0.234, 1.488, -0.531); force (0.9, -0.1, -0.7)
C9: at (0.430, 1.689, -1.733); force (-0.3, -0.4, 1.1)
C10: at (1.479, 0.843, -2.072); force (-0.1, 0.1, 0.2)
Cl11: at (2.318, 1.092, -3.562); force (0.2, -0.1, -0.2)
C12: at (1.870, -0.192, -1.233); force (-0.1, 0.1, 0.1)
C13: at (1.194, -0.390, -0.035); force (-0.2, 0.4, -0.9)
H14: at (-2.325, -0.843, 2.523); force (0.4, 0.2, -0.4)
H15: at (-0.874, 1.192, 2.102); force (0.0, -0.4, -0.1)
H16: at (-1.046, 2.147, -0.255); force (-0.4, 0.2, 0.0)
H17: at (0.146, 2.490, -2.398); force (-0.1, 0.2, -0.2)
H18: at (2.691, -0.832, -1.516); force (0.0, 0.0, 0.1)
H19: at (1.481, -1.192, 0.626); force (0.4, -0.3, 0.4)